## Isomers of C12H21N3O3, calculated (gas phase, 298.15 K, from a machine-learned potential, ±0.03 eV)

isomer,enthalpy above the lowest of these (eV)
NN[C@@H]1C[C@@H](/N=C/[C@@H]2CC[C@H](C=O)OC2)C[C@@H]1O,0.630
CN[C@@H]1CN1C(=O)O[C@@]1(C)C[C@@H]2[C@@H](C)OCN[C@@H]21,0.522
O=C(NC1CCCC1)N[C@@H]1CCC[C@@H]([N+](=O)[O-])C1,0.000